Distorted molecules, computed positions (Å), relaxed positions (Å), forces (meV/Å, ±9) and work on the way back, half of force times distance (meV). Atoms in the order of the SMILES, hydrogens last

**CC#C/N=C\C=C/F**

14
positions, relaxed positions, forces, work
C 1.357 -1.376 -2.535 1.404 -1.489 -2.464 531 -887 3614 191
C 0.629 -0.181 -1.561 0.664 -0.446 -1.762 24292 -27485 -22531 6331
C 0.019 0.425 -1.039 0.048 0.420 -1.184 -18863 19052 16921 -1548
N -0.594 1.381 -0.551 -0.644 1.450 -0.661 -5602 6747 2202 252
C -1.107 1.501 0.650 -0.943 1.448 0.592 8709 -12759 -5335 1207
C -0.518 0.426 1.507 -0.594 0.409 1.542 -3875 2181 2499 172
C -1.006 0.587 2.790 -0.917 0.458 2.833 7940 -13257 -2167 1162
F -1.522 1.430 3.402 -1.597 1.484 3.353 -5752 9898 3825 389
H 0.600 -1.844 -3.316 0.797 -1.915 -3.262 1914 1433 1585 180
H 2.432 -1.042 -2.842 2.307 -1.080 -2.914 -2470 -383 -93 165
H 1.763 -2.455 -1.716 1.694 -2.294 -1.791 -1627 3298 -2299 408
H -1.407 2.303 0.905 -1.501 2.302 0.954 -4546 10158 3519 295
H -0.036 -0.478 1.058 -0.042 -0.452 1.193 -621 1100 926 79
H -0.756 -0.225 3.677 -0.675 -0.294 3.569 -30 903 -2665 112

Sum of the work: 9395 meV. Energy above the relaxed shape: 9136 meV

**CC(=O)O[C@H](Cc1ccc(Cl)cc1)C(=O)O**

27
positions, relaxed positions, forces, work
C -1.163 -1.460 3.035 -1.139 -1.512 3.023 -1597 -1677 -1425 33
C -0.614 -1.886 1.693 -0.503 -1.881 1.722 941 1035 1386 75
O 0.107 -2.791 1.476 0.192 -2.838 1.512 1246 -3250 329 135
O -0.780 -1.016 0.748 -0.815 -0.977 0.762 -2630 3450 -263 111
C -0.339 -1.262 -0.539 -0.315 -1.289 -0.528 526 -2516 1003 46
C -0.593 -0.108 -1.379 -0.558 -0.071 -1.414 1801 2173 -1297 94
C 0.276 1.101 -0.993 0.234 1.120 -0.952 -3440 3167 3197 168
C 1.565 1.400 -1.389 1.539 1.317 -1.401 -2991 -7176 -3504 358
C 2.282 2.353 -0.954 2.298 2.392 -0.953 1319 5877 3946 127
C 1.753 3.285 0.003 1.739 3.279 -0.044 -878 -2731 -2451 72
Cl 2.643 4.517 0.535 2.672 4.624 0.518 2377 2818 1251 175
C 0.447 3.207 0.389 0.440 3.108 0.417 -815 -3044 -1441 133
C -0.345 2.143 -0.049 -0.302 2.026 -0.039 133 -3866 -1697 221
C -1.050 -2.497 -1.064 -1.044 -2.500 -1.079 -608 -1603 -1672 13
O -2.135 -2.932 -0.719 -2.090 -2.925 -0.677 1921 828 -443 37
O -0.323 -3.064 -2.159 -0.376 -3.012 -2.128 -2367 7 1541 87
H -0.960 -0.451 3.253 -0.902 -0.481 3.276 236 1071 255 -6
H -0.840 -2.159 3.761 -0.790 -2.184 3.799 813 -330 742 39
H -2.245 -1.654 2.999 -2.220 -1.592 2.921 116 558 -74 22
H 0.705 -1.489 -0.468 0.749 -1.523 -0.473 763 -262 -329 22
H -1.630 0.134 -1.365 -1.625 0.150 -1.404 -750 335 -109 3
H -0.268 -0.373 -2.382 -0.279 -0.337 -2.434 -347 -159 -278 6
H 2.003 0.639 -2.086 1.971 0.626 -2.113 -161 846 471 -9
H 3.253 2.499 -1.257 3.307 2.545 -1.304 2029 274 -640 76
H 0.012 3.788 1.090 0.023 3.811 1.122 -845 2272 2008 54
H -1.399 1.863 0.372 -1.312 1.884 0.321 2106 1008 -844 124
H -0.966 -3.763 -2.472 -0.895 -3.761 -2.447 1100 897 341 44

Sum of the work: 2258 meV. Energy above the relaxed shape: 2229 meV

**C=Cc1ccc(C(F)(F)F)o1**

16
positions, relaxed positions, forces, work
C -0.632 1.280 -2.641 -0.620 1.237 -2.606 -1100 -4426 -139 86
C -0.081 1.726 -1.537 -0.098 1.711 -1.471 -75 -701 1236 47
C 0.105 0.935 -0.357 0.131 0.921 -0.283 1617 575 4895 198
C 0.529 1.213 0.998 0.649 1.239 0.938 1446 2095 -1714 165
C 0.599 -0.043 1.758 0.629 0.041 1.715 316 3486 -351 159
C 0.149 -0.965 0.971 0.101 -0.904 0.903 -1262 2226 -5630 290
C -0.248 -2.321 1.159 -0.192 -2.344 1.116 1788 4 -5998 179
F 0.487 -3.136 0.259 0.457 -3.124 0.247 -950 475 701 13
F 0.134 -2.647 2.286 0.178 -2.703 2.346 120 -2208 4964 213
F -1.498 -2.499 0.845 -1.493 -2.617 0.983 -1322 -850 638 91
O -0.141 -0.324 -0.383 -0.210 -0.399 -0.314 -941 -5354 1439 283
H -0.856 1.848 -3.474 -0.766 1.883 -3.457 -174 1260 -1380 2
H -0.959 0.127 -2.744 -0.910 0.201 -2.699 899 2823 439 136
H 0.183 2.707 -1.336 0.188 2.751 -1.387 406 1976 -288 52
H 1.044 2.214 1.205 0.999 2.210 1.241 -1073 -1703 231 32
H 0.899 -0.249 2.745 0.957 -0.103 2.728 305 322 960 24

Sum of the work: 1970 meV. Energy above the relaxed shape: 2058 meV

**CO/C(CC(=O)O)=N/CS**

19
positions, relaxed positions, forces, work
C -0.314 1.220 2.586 -0.290 1.239 2.506 1741 1710 -5751 267
O -0.229 -0.016 1.827 -0.229 -0.016 1.827 -218 -154 704 0
C 0.092 0.049 0.524 0.092 0.049 0.524 -47 266 314 0
C 0.070 -1.323 -0.086 0.070 -1.323 -0.086 -8 2 16 0
C -1.227 -1.614 -0.796 -1.227 -1.614 -0.796 -7 11 18 0
O -2.066 -0.807 -1.095 -2.066 -0.807 -1.095 7 -9 -7 0
O -1.329 -2.924 -1.089 -1.329 -2.924 -1.089 18 4 9 0
N 0.371 1.155 -0.028 0.371 1.155 -0.028 13 84 -3 0
C 0.676 1.168 -1.439 0.676 1.168 -1.439 -15 -13 7 0
S 2.397 0.700 -1.812 2.397 0.700 -1.812 9 2 -5 0
H 0.682 1.726 2.490 0.682 1.726 2.490 -840 -421 501 0
H -1.016 1.891 2.025 -1.016 1.891 2.025 372 -533 828 0
H -0.590 1.003 3.520 -0.590 1.003 3.520 -1014 -963 3378 0
H 0.882 -1.428 -0.807 0.882 -1.428 -0.807 -2 2 1 0
H 0.221 -2.072 0.687 0.221 -2.072 0.687 1 -2 5 0
H -2.165 -3.034 -1.559 -2.165 -3.034 -1.559 -17 -1 -12 0
H 0.060 0.483 -2.025 0.060 0.483 -2.025 5 8 4 0
H 0.507 2.171 -1.815 0.507 2.171 -1.815 -1 10 -8 0
H 2.953 1.632 -1.029 2.953 1.632 -1.029 -1 -1 0 0

Sum of the work: 267 meV. Energy above the relaxed shape: 254 meV